# Isomers, computed (gas phase, 298.15 K)

## C9H11FO2Si (±0.02 eV)

isomer: ΔH relative to the lowest isomer listed (eV)
- CC(=O)O[SiH2]Cc1ccc(F)cc1: 0.000
- O=C(O)C[SiH2]Cc1ccc(F)cc1: 0.889
- O=C(C[SiH3])OCc1ccc(F)cc1: 1.718
- O=C(Cc1ccc(F)cc1)[C@@H](O)[SiH3]: 2.282

## C15H14O2 (±0.03 eV)

- Cc1ccc(Cc2cccc(C(=O)O)c2)cc1: 0.000
- O=C(CO)c1cccc(Cc2ccccc2)c1: 0.911
- COc1ccc(-c2ccc([C@@H]3CO3)cc2)cc1: 2.399

## C10H10O3S (±0.01 eV)

- O=C(/C=C/c1cccs1)OC[C@@H]1CO1: 0.000
- O=C(/C=C\c1cccs1)OC[C@@H]1CO1: 0.185

## C15H15N (±0.011 eV)

- C/C=C/c1cccc(-c2ccc(N)cc2)c1: 0.000
- C/C=C\c1cccc(-c2ccc(N)cc2)c1: 0.075

## C11H14N2O2 (±0.03 eV)

- CO[C@@](O)(CC#N)Cc1ccc(N)cc1: 0.000
- CO[C@@](O)(CN)Cc1ccc(C#N)cc1: 0.088
- CO[C@@](O)(CCN)c1ccc(C#N)cc1: 0.176

## C7H9NO2 (±0.02 eV)

- CCc1cc(C=O)[nH]c1O: 0.000
- CC(=O)NC1C=COC=C1: 0.500
- OC[C@@H]1Cc2ncoc2C1: 0.733
- CC#C[C@@H]1COC(=O)[C@H]1N: 1.184
- C#CC[C@@H](C=O)NC(C)=O: 1.298
- C#CCC(=O)C(=O)CCN: 2.019
- CC(=O)NCC#C[C@@H]1CO1: 2.478
- C#CC/C(=N\CC=O)OC: 2.595